Computed isomers of C8H13NOS (gas phase, 298.15 K, ±2 kJ/mol)

isomer: ΔH relative to the lowest isomer listed (kJ/mol)
C=CN1CC[C@@H]2COCS[C@@H]21: 126
CC(C)(C)c1csc(CO)n1: 0
COc1csnc1C(C)(C)C: 57
C=C[C@@H](S/C=C/C=O)N(C)C: 199
C=C[C@@H](C)S/C=C\NC(C)=O: 60
CS[C@@H]1CC(=O)N(C2CC2)C1: 72
NC[C@@H](CCO)c1cccs1: 47
CN(C)[C@@H](O)Cc1cccs1: 71
CS[C@@H]1CC[C@@H](C#N)C[C@@H]1O: 6
O=C1C[C@@H](S)CCN1C1CC1: 65
C[N+](C)([O-])CCc1cccs1: 266
CC(C)(C)c1cc(S)oc1N: 50